Reaction thermochemistry (computed, gas phase, 298.15 K, ±0.6 kcal/mol):

reaction	heat of reaction (kcal/mol)
NC(=O)Cc1nn[nH]n1 + C ⇌ CCc1nn[nH]n1 + NC=O	8.6
NC(=O)Cn1ccnc1 + ClCl ⇌ NC(=O)Cn1cnc(Cl)c1 + Cl	-27.4
NC(=O)Cn1ccnc1 + O ⇌ N + O=C(O)Cn1ccnc1	4.3
NC(=O)Cn1ncnn1 + ClCl ⇌ NC(=O)C(Cl)n1ncnn1 + Cl	-23.1
NC(=O)Cn1ncnn1 + O[N+](=O)[O-] ⇌ NC(=O)Cn1nnc([N+](=O)[O-])n1 + O	-17.7